Bond dissociation enthalpies (computed, isolated molecules, 298.15 K, machine-learned potential, ±0.018 eV)

O=CC=CS

bond,radicals formed,bond dissociation enthalpy (eV)
C-C,[CH]=O + [CH]=CS,4.301
C-S,[CH]=CC=O + [SH],3.886
C-H,O=[C]C=CS + [H],3.937
C-H,O=C[C]=CS + [H],4.841
C-H,O=CC=[C]S + [H],4.614
S-H,O=CC=C[S] + [H],3.665

COCC(F)Br

bond,radicals formed,bond dissociation enthalpy (eV)
C-O,[CH3] + [O]CC(F)Br,3.650
C-O,C[O] + [CH2]C(F)Br,3.611
C-C,[CH2]OC + F[CH]Br,3.816
C-F,COC[CH]Br + [F],4.831
C-Br,COC[CH]F + [Br],3.049
C-H,[CH2]OCC(F)Br + [H],4.198
C-H,CO[CH]C(F)Br + [H],4.037
C-H,COC[C](F)Br + [H],4.301

NCCO[SiH2]O

bond,radicals formed,bond dissociation enthalpy (eV)
C-N,[NH2] + [CH2]CO[SiH2]O,3.929
C-C,[CH2]N + [CH2]O[SiH2]O,3.674
C-O,[CH2]CN + [O][SiH2]O,4.376
O-Si,NCC[O] + O[SiH2],5.389
O-Si,NCCO[SiH2] + [OH],5.891
N-H,[NH]CCO[SiH2]O + [H],4.360
C-H,N[CH]CO[SiH2]O + [H],4.063
C-H,NC[CH]O[SiH2]O + [H],4.155
Si-H,NCCO[SiH]O + [H],4.105
O-H,NCCO[SiH2][O] + [H],5.093